Reaction thermochemistry (computed, gas phase, 298.15 K, ±0.03 eV)

| reaction | type | heat of reaction (eV) |
| --- | --- | --- |
| N#CC(O)C1CNCCO1 ⇌ O=CC1CNCCO1 + hydrogen cyanide (C#N) | reverse of the addition of hydrogen cyanide to the carbonyl group | 0.674 |
| O=C(O)C1CNCCO1 + water (O) ⇌ O=CC1CNCCO1 + hydrogen peroxide (OO) | reverse of the oxidation of the C(=O)-H group with hydrogen peroxide | 3.787 |
| ON=CC1CNCCO1 + water (O) ⇌ O=CC1CNCCO1 + hydroxylamine (NO) | reverse of the oxime formation | 0.575 |
| OCC1CNCCO1 ⇌ O=CC1CNCCO1 + hydrogen ([H][H]) | reverse of the hydrogenation of the C=O bond | 0.880 |
| CN=CC1CNCCO1 + water (O) ⇌ O=CC1CNCCO1 + methylamine (CN) | reverse of the imine formation with methylamine | 0.249 |
| formaldehyde (C=O) + CC1CNCCO1 ⇌ O=CC1CNCCO1 + methane (C) | reverse of the exchange of groups with methane | -0.327 |
| OC(O)C1CNCCO1 ⇌ O=CC1CNCCO1 + water (O) | reverse of the hydration of the carbonyl group | 0.355 |
| COC(O)C1CNCCO1 ⇌ O=CC1CNCCO1 + methanol (CO) | reverse of the addition of methanol to the carbonyl group | 0.560 |